Tautomeric equilibria, computed (isolated molecules, 298.15 K, from a machine-learned potential, ±0.4 kcal/mol)

| tautomer A | tautomer B | ΔH (A to B) (kcal/mol) | ΔG (A to B) (kcal/mol) | B at equilibrium (%) |
| --- | --- | --- | --- | --- |
| OC(O)=C1CCN(S)C1 | O=C(O)C1CCN(S)C1 | -24.8 | -24.2 | >99 |
| C=CCC(N=O)C(=O)O | C=CCC(=NO)C(=O)O | -18.7 | -18.0 | >99 |